## Calculated deprotonation enthalpies (isolated molecules, 298.15 K, ±0.5 kcal/mol)

### COCCC(C)OC(=O)CC#N

ion formed: atom, deprotonation enthalpy (kcal/mol)
COCCC(C)OC(=O)[CH-]C#N: C, 340.0

### O=C(O)COC(=O)C(O)F

O=C([O-])COC(=O)C(O)F: O, 322.0
O=C(O)COC(=O)[C-](O)F: C, 350.9
O=C(O)[CH-]OC(=O)C(O)F: C, 356.6

### O=CN1C(=O)CC(=O)NC1=O

O=Cn1c(=O)[cH-]c(=O)[nH]c1=O: C, 316.9
O=CN1C(=O)CC(=O)[N-]C1=O: N, 325.7

### OCc1nc(-c2ccccc2)co1

[O-]Cc1nc(-c2ccccc2)co1: O, 367.0

### CN(C)C(Cl)CO

CN(C)C(Cl)C[O-]: O, 368.5